Effects of one substituent, calculated (isolated molecules, 298.15 K, machine-learned potential, ±2 kJ/mol):

**Bond dissociation enthalpy**

substituent	molecule	product	bond dissociation enthalpy (kJ/mol)
4-methoxyphenyl	COc1ccc(C(C[N+](=O)[O-])OC(C)=O)cc1	COc1ccc([C](C[N+](=O)[O-])OC(C)=O)cc1 + [H]	370.7
methylsulfonyl	CC(=O)OC(C[N+](=O)[O-])S(C)(=O)=O	CC(=O)O[C](C[N+](=O)[O-])S(C)(=O)=O + [H]	411.2
isopropenyl	C=C(C)C(C[N+](=O)[O-])OC(C)=O	C=C(C)[C](C[N+](=O)[O-])OC(C)=O + [H]	361.6
dimethylamino	CC(=O)OC(C[N+](=O)[O-])N(C)C	CC(=O)O[C](C[N+](=O)[O-])N(C)C + [H]	393.5
H	CC(=O)OCC[N+](=O)[O-]	CC(=O)O[CH]C[N+](=O)[O-] + [H]	410.1
cyclopropyl	CC(=O)OC(C[N+](=O)[O-])C1CC1	CC(=O)O[C](C[N+](=O)[O-])C1CC1 + [H]	403.5
trifluoromethoxy	CC(=O)OC(C[N+](=O)[O-])OC(F)(F)F	CC(=O)O[C](C[N+](=O)[O-])OC(F)(F)F + [H]	423.3
methyl	CC(=O)OC(C)C[N+](=O)[O-]	C[C](C[N+](=O)[O-])OC(C)=O + [H]	408.8

substituent	molecule	product	bond dissociation enthalpy (kJ/mol)
acetoxy	CC(=O)Oc1cccc(C(C)=O)c1	CC(=O)Oc1[c]ccc(C(C)=O)c1 + [H]	476.2
tert-butyl	CC(=O)c1cccc(C(C)(C)C)c1	CC(=O)c1cc[c]c(C(C)(C)C)c1 + [H]	466.3
ethynyl	C#Cc1cccc(C(C)=O)c1	C#Cc1[c]ccc(C(C)=O)c1 + [H]	477.5
acetamido	CC(=O)Nc1cccc(C(C)=O)c1	CC(=O)Nc1[c]ccc(C(C)=O)c1 + [H]	474.1
chloro	CC(=O)c1cccc(Cl)c1	CC(=O)c1cc[c]c(Cl)c1 + [H]	479.6
fluoro	CC(=O)c1cccc(F)c1	CC(=O)c1cc[c]c(F)c1 + [H]	482.8
amino	CC(=O)c1cccc(N)c1	CC(=O)c1cc[c]c(N)c1 + [H]	474.0
ethyl	CCc1cccc(C(C)=O)c1	CCc1[c]ccc(C(C)=O)c1 + [H]	471.3
hydroxy	CC(=O)c1cccc(O)c1	CC(=O)c1cc[c]c(O)c1 + [H]	477.4
trifluoromethyl	CC(=O)c1cccc(C(F)(F)F)c1	CC(=O)c1cc[c]c(C(F)(F)F)c1 + [H]	478.5
cyano	CC(=O)c1cccc(C#N)c1	CC(=O)c1cc[c]c(C#N)c1 + [H]	480.0
methyl	CC(=O)c1cccc(C)c1	CC(=O)c1cc[c]c(C)c1 + [H]	471.4
hydroxymethyl	CC(=O)c1cccc(CO)c1	CC(=O)c1cc[c]c(CO)c1 + [H]	472.0
methoxy	COc1cccc(C(C)=O)c1	COc1[c]ccc(C(C)=O)c1 + [H]	474.9
carbamoyl	CC(=O)c1cccc(C(N)=O)c1	CC(=O)c1cc[c]c(C(N)=O)c1 + [H]	465.0
benzyl	CC(=O)c1cccc(Cc2ccccc2)c1	CC(=O)c1cc[c]c(Cc2ccccc2)c1 + [H]	471.5
phenyl	CC(=O)c1cccc(-c2ccccc2)c1	CC(=O)c1cc[c]c(-c2ccccc2)c1 + [H]	471.1
vinyl	C=Cc1cccc(C(C)=O)c1	C=Cc1[c]ccc(C(C)=O)c1 + [H]	469.8
nitro	CC(=O)c1cccc([N+](=O)[O-])c1	CC(=O)c1cc[c]c([N+](=O)[O-])c1 + [H]	484.3
mercapto	CC(=O)c1cccc(S)c1	CC(=O)c1cc[c]c(S)c1 + [H]	473.8

**Proton affinity**

substituent	molecule	product	proton affinity (kJ/mol)
cyano	N#CCNC(=O)CC(F)(F)F	N#CCNC(=[OH+])CC(F)(F)F	811.2
methoxymethyl	COCCNC(=O)CC(F)(F)F	COCCNC(=[OH+])CC(F)(F)F	908.3
benzyl	O=C(CC(F)(F)F)NCCc1ccccc1	[OH+]=C(CC(F)(F)F)NCCc1ccccc1	889.1
isopropyl	CC(C)CNC(=O)CC(F)(F)F	CC(C)CNC(=[OH+])CC(F)(F)F	870.5
trifluoromethyl	O=C(CC(F)(F)F)NCC(F)(F)F	[OH+]=C(CC(F)(F)F)NCC(F)(F)F	823.1
cyclopropyl	O=C(CC(F)(F)F)NCC1CC1	[OH+]=C(CC(F)(F)F)NCC1CC1	875.1
methylsulfonyl	CS(=O)(=O)CNC(=O)CC(F)(F)F	CS(=O)(=O)CNC(=[OH+])CC(F)(F)F	851.0
acetoxy	CC(=O)OCNC(=O)CC(F)(F)F	CC(=O)OCNC(=[OH+])CC(F)(F)F	878.0
hydroxy	O=C(CC(F)(F)F)NCO	OCNC(=[OH+])CC(F)(F)F	849.1
carboxy	O=C(O)CNC(=O)CC(F)(F)F	O=C(O)CNC(=[OH+])CC(F)(F)F	861.2
bromo	O=C(CC(F)(F)F)NCBr	[OH+]=C(CC(F)(F)F)NCBr	827.4
phenyl	O=C(CC(F)(F)F)NCc1ccccc1	[OH+]=C(CC(F)(F)F)NCc1ccccc1	880.5
ethyl	CCCNC(=O)CC(F)(F)F	CCCNC(=[OH+])CC(F)(F)F	869.3
methoxycarbonyl	COC(=O)CNC(=O)CC(F)(F)F	COC(=O)CNC(=[OH+])CC(F)(F)F	878.7
carbamoyl	NC(=O)CNC(=O)CC(F)(F)F	NC(=O)CNC(=[OH+])CC(F)(F)F	896.6
acetamido	CC(=O)NCNC(=O)CC(F)(F)F	CC(=O)NCNC(=[OH+])CC(F)(F)F	914.9
nitro	O=C(CC(F)(F)F)NC[N+](=O)[O-]	O=[N+]([O-])CNC(=[OH+])CC(F)(F)F	803.0
H	CNC(=O)CC(F)(F)F	CNC(=[OH+])CC(F)(F)F	858.5
hydroxymethyl	O=C(CC(F)(F)F)NCCO	OCCNC(=[OH+])CC(F)(F)F	897.0
methyl	CCNC(=O)CC(F)(F)F	CCNC(=[OH+])CC(F)(F)F	865.8